# Vibrations (computed, isolated molecules, harmonic)

## CC(C)CC#CCBr, C7H11Br

Harmonic vibrations (cm^-1): 3, 45, 76, 132, 216, 234, 257, 289, 354, 359, 390, 419, 588, 635, 756, 821, 881, 895, 940, 981, 982, 1101, 1136, 1176, 1176, 1217, 1247, 1262, 1322, 1372, 1382, 1411, 1426, 1478, 1482, 1493, 1501, 1512, 1517, 2311, 3029, 3031, 3033, 3042, 3079, 3105, 3106, 3110, 3111, 3115, 3165
Zero-point energy: 422.9 kJ/mol
Entropy at 298.15 K (vibrations below 60 cm^-1 counted as 60): 424.3 J/(mol K)
Rotational constants (GHz): 2.708, 0.498, 0.464

## CC(C)CC#CCC(=O)O, C8H12O2

Harmonic vibrations (cm^-1): 9, 38, 44, 76, 141, 199, 238, 260, 309, 352, 361, 370, 393, 434, 516, 592, 648, 655, 781, 830, 880, 898, 943, 960, 982, 982, 1102, 1136, 1154, 1171, 1218, 1237, 1261, 1312, 1322, 1371, 1381, 1411, 1412, 1427, 1457, 1480, 1493, 1503, 1513, 1519, 1831, 2327, 3027, 3029, 3032, 3042, 3056, 3079, 3093, 3105, 3108, 3111, 3115, 3777
Zero-point energy: 487.5 kJ/mol
Entropy at 298.15 K (vibrations below 60 cm^-1 counted as 60): 447.2 J/(mol K)
Rotational constants (GHz): 2.509, 0.610, 0.552